Bonds broken and formed, computed (isolated molecules, 298.15 K, bond dissociation enthalpies in kJ/mol, ±2 kJ/mol):

NN1CC(Cl)CC1=O + BrBr -> Br + NN1CC(Cl)(Br)CC1=O: ΔH -32.6 kJ/mol
  broken: H-C in NN1CC(Cl)CC1=O 403.2, Br-Br in BrBr 192.5
  formed: H-Br in Br 364.7, C-Br in NN1CC(Cl)(Br)CC1=O 263.6

NN1CC(S)CC1=O + F -> NF + O=C1CC(S)CN1: ΔH 143.8 kJ/mol
  broken: N-N in NN1CC(S)CC1=O 318.9, F-H in F 570.3
  formed: N-F in NF 291.8, N-H in O=C1CC(S)CN1 453.6